Conformers, computed (isolated molecules, atoms numbered as in the SMILES, hydrogens last, machine-learned potential, ±0.004 eV)

CP(C)[C@@H]1[C@H](C#N)[C@@H]([N+](=O)[O-])[C@]2(Nc3ccccn3)CCC[C@H]12:

conformer: shape, energy above the lowest (eV)
1: C1-P2-C4-C5 -173°; C5-C8-N9-O10 40°; C8-C12-N13-C14 -180°; C12-N13-C14-C15 169°; hydrogen bond N13-H···O10 2.07 Å, 0.000
2: C1-P2-C4-C5 84°; C5-C8-N9-O10 5°; C8-C12-N13-C14 67°; C12-N13-C14-C15 -171°, 0.056
3: C1-P2-C4-C5 -174°; C5-C8-N9-O10 -173°; C8-C12-N13-C14 68°; C12-N13-C14-C15 -171°, 0.093
4: C1-P2-C4-C5 -167°; C5-C8-N9-O10 -6°; C8-C12-N13-C14 49°; C12-N13-C14-C15 -168°, 0.114
5: C1-P2-C4-C5 -72°; C5-C8-N9-O10 -148°; C8-C12-N13-C14 174°; C12-N13-C14-C15 2°; hydrogen bond N13-H···O11 2.15 Å, 0.118

CP(C)[C@@H]1[C@H](C#N)[C@H]([N+](=O)[O-])[C@@]2(Nc3ccccn3)CCC[C@@H]12:

1: C1-P2-C4-C5 -64°; C5-C8-N9-O10 141°; C8-C12-N13-C14 -162°; C12-N13-C14-C15 166°; hydrogen bond N13-H···O11 2.17 Å, 0.000
2: C1-P2-C4-C5 70°; C5-C8-N9-O10 141°; C8-C12-N13-C14 -162°; C12-N13-C14-C15 166°; hydrogen bond N13-H···O11 2.15 Å, 0.034
3: C1-P2-C4-C5 -176°; C5-C8-N9-O10 124°; C8-C12-N13-C14 55°; C12-N13-C14-C15 -168°, 0.045
4: C1-P2-C4-C5 52°; C5-C8-N9-O10 -55°; C8-C12-N13-C14 56°; C12-N13-C14-C15 -170°, 0.068
5: C1-P2-C4-C5 -161°; C5-C8-N9-O10 135°; C8-C12-N13-C14 73°; C12-N13-C14-C15 -167°, 0.070

CP(C)[C@@H]1[C@H](C#N)C[C@@H]2CCN[C@@]23C[C@H]13:

1: C1-P2-C4-C5 -63°, 0.000
2: C1-P2-C4-C5 -97°; P2 on C4 axial; C6 on C5 equatorial; C10 on C9 equatorial; N12 on C13 axial; C14 on C13 equatorial; C14 on C15 equatorial, 0.077
3: C1-P2-C4-C5 8°; P2 on C4 axial; C6 on C5 equatorial; C10 on C9 equatorial; N12 on C13 axial; C14 on C13 equatorial; C14 on C15 equatorial, 0.081
4: C1-P2-C4-C5 88°, 0.143
5: C1-P2-C4-C5 10°; P2 on C4 axial; C6 on C5 equatorial; C10 on C9 equatorial; N12 on C13 axial; C14 on C13 equatorial; C14 on C15 equatorial, 0.267

CP(C)[C@@H]1[C@H](C#N)C[C@@H]2CCN[C@]23C[C@H]13:

1: C1-P2-C4-C5 174°, 0.000
2: C1-P2-C4-C5 -163°, 0.001
3: C1-P2-C4-C5 -163°, 0.044
4: C1-P2-C4-C5 -87°, 0.058
5: C1-P2-C4-C5 -58°, 0.079